Vibrations of CC(C)[C@]1(C(N)=O)CCN[C@H]2C[C@@H](O)C[C@@H]21, C12H22N2O2 (calculated, gas phase, harmonic):

Frequencies (harmonic, cm-1): 62, 66, 98, 114, 137, 178, 188, 204, 238, 242, 252, 275, 282, 310, 317, 358, 382, 389, 402, 437, 443, 455, 465, 506, 560, 595, 600, 652, 668, 736, 778, 824, 841, 866, 887, 910, 923, 936, 948, 961, 975, 979, 1022, 1029, 1055, 1073, 1087, 1088, 1124, 1126, 1153, 1162, 1175, 1190, 1205, 1213, 1221, 1231, 1274, 1288, 1298, 1324, 1328, 1344, 1354, 1362, 1366, 1376, 1378, 1388, 1394, 1405, 1413, 1420, 1424, 1480, 1484, 1491, 1496, 1500, 1501, 1510, 1517, 1529, 1625, 1737, 2987, 3010, 3012, 3033, 3039, 3041, 3041, 3043, 3044, 3058, 3094, 3109, 3112, 3113, 3114, 3118, 3132, 3134, 3478, 3606, 3748, 3842
Zero-point energy: 9.269 eV
Entropy at 298.15 K (vibrations below 60 cm^-1 counted as 60): 518.0 J/(mol K)
Rotational constants (GHz): 0.746, 0.453, 0.378